# Vibrations (calculated, isolated molecules, harmonic)

## C#CC/C=C/[C@@H]1C[C@@H]1CC(C)=O, C11H14O

Vibrational wavenumbers, cm⁻¹: 37, 48, 50, 59, 120, 133, 141, 203, 219, 293, 317, 332, 370, 380, 453, 486, 503, 593, 634, 643, 649, 783, 805, 826, 845, 856, 886, 928, 950, 959, 979, 996, 1040, 1056, 1069, 1098, 1125, 1138, 1159, 1196, 1220, 1227, 1266, 1305, 1331, 1347, 1359, 1396, 1413, 1436, 1458, 1475, 1478, 1486, 1503, 1722, 1774, 2171, 3030, 3037, 3041, 3077, 3088, 3108, 3136, 3144, 3161, 3162, 3165, 3184, 3233, 3461
Zero-point energy: 136.9 kcal/mol
Entropy at 298.15 K (vibrations below 60 cm^-1 counted as 60): 482.4 J/(mol K)
Rotational constants (GHz): 1.063, 0.728, 0.520

## C#CC/C=C\[C@@H]1C[C@H]1CC(C)=O, C11H14O

Vibrational wavenumbers, cm⁻¹: 48, 65, 72, 78, 88, 142, 173, 191, 214, 293, 312, 352, 354, 430, 449, 500, 535, 548, 652, 655, 680, 724, 776, 809, 864, 876, 898, 916, 945, 966, 981, 996, 1025, 1043, 1062, 1087, 1118, 1147, 1173, 1225, 1237, 1250, 1262, 1279, 1310, 1333, 1346, 1394, 1419, 1460, 1462, 1472, 1481, 1486, 1505, 1703, 1768, 2173, 3024, 3037, 3039, 3093, 3099, 3112, 3139, 3140, 3156, 3161, 3178, 3183, 3232, 3448
Zero-point energy: 137.0 kcal/mol
Entropy at 298.15 K (vibrations below 60 cm^-1 counted as 60): 477.4 J/(mol K)
Rotational constants (GHz): 1.122, 0.785, 0.547

## C#CC/C=C/[C@@H]1C[C@@H]1CCl, C9H11Cl

Vibrational wavenumbers, cm⁻¹: 38, 52, 74, 105, 155, 194, 227, 262, 325, 346, 381, 446, 508, 640, 646, 656, 750, 803, 806, 852, 873, 886, 918, 966, 989, 998, 1017, 1055, 1065, 1129, 1146, 1186, 1233, 1239, 1256, 1278, 1297, 1341, 1357, 1407, 1433, 1476, 1496, 1502, 1724, 2178, 3032, 3062, 3096, 3140, 3150, 3151, 3161, 3164, 3177, 3236, 3462
Zero-point energy: 108.0 kcal/mol
Entropy at 298.15 K (vibrations below 60 cm^-1 counted as 60): 440.0 J/(mol K)
Rotational constants (GHz): 1.863, 0.484, 0.413